Proton affinities of CNc1ccc(O)cc1, calculated (gas phase, 298.15 K, from a machine-learned potential, ±0.02 eV)

ion formed: atom | proton affinity (eV)
- C[NH2+]c1ccc(O)cc1: N | 9.568
- CNc1ccc([OH2+])cc1: O | 8.111